**Acidities (computed, isolated molecules, 298.15 K, ±2 kJ/mol)**

C=CCNC=CC1CC1:

{"ion_formed": "C=CC[N-]C=CC1CC1", "atom": "N", "deprotonation_enthalpy_kj_per_mol": 1537}

C=CCNC=CC1CO1:

{"ion_formed": "C=CC[N-]C=CC1CO1", "atom": "N", "deprotonation_enthalpy_kj_per_mol": 1511}

C=CCNC=CC=O:

{"ion_formed": "C=CC[N-]C=CC=O", "atom": "N", "deprotonation_enthalpy_kj_per_mol": 1457}

C=CCNC=CCC#N:

{"ion_formed": "C=CC[N-]C=CCC#N", "atom": "N", "deprotonation_enthalpy_kj_per_mol": 1497}
{"ion_formed": "C=CCNC=C[CH-]C#N", "atom": "C", "deprotonation_enthalpy_kj_per_mol": 1502}

C=CCNC=CCC(=O)O:

{"ion_formed": "C=CCNC=CCC(=O)[O-]", "atom": "O", "deprotonation_enthalpy_kj_per_mol": 1416}
{"ion_formed": "C=CCNC=C[CH-]C(=O)O", "atom": "C", "deprotonation_enthalpy_kj_per_mol": 1490}

C=CCNC=CCC(C)=O:

{"ion_formed": "C=CCNC=C[CH-]C(C)=O", "atom": "C", "deprotonation_enthalpy_kj_per_mol": 1502}
{"ion_formed": "C=CCNC=CCC([CH2-])=O", "atom": "C", "deprotonation_enthalpy_kj_per_mol": 1508}
{"ion_formed": "C=CC[N-]C=CCC(C)=O", "atom": "N", "deprotonation_enthalpy_kj_per_mol": 1513}

C=CCNC=CCCO:

{"ion_formed": "C=CC[N-]C=CCCO", "atom": "N", "deprotonation_enthalpy_kj_per_mol": 1514}
{"ion_formed": "C=CCNC=CCC[O-]", "atom": "O", "deprotonation_enthalpy_kj_per_mol": 1521}

C=CCNC=CCO:

{"ion_formed": "C=CC[N-]C=CCO", "atom": "N", "deprotonation_enthalpy_kj_per_mol": 1503}
{"ion_formed": "C=CCNC=CC[O-]", "atom": "O", "deprotonation_enthalpy_kj_per_mol": 1530}